Geometry (computed, isolated molecules, Å, at the energy minimum)

22
C8H11NO2
H -0.703 -0.800 1.774
H -0.223 1.891 -0.830
H 1.595 1.987 0.384
O 1.019 2.743 0.576
H 1.798 -3.406 -0.997
H -0.319 -3.565 0.417
C 0.678 -0.559 0.060
C -0.334 -0.090 1.046
H 2.533 -1.787 -1.093
C -1.200 3.408 0.213
C 1.625 -2.359 -1.240
H -1.415 1.474 1.910
C -0.568 -2.690 -0.186
O 1.591 0.181 -0.313
H -0.921 -3.034 -1.159
C -0.262 2.283 0.190
C -0.735 1.184 1.120
H -1.376 -2.146 0.289
N 0.591 -1.841 -0.365
H -2.697 5.108 0.255
H 1.326 -2.286 -2.287
C -2.004 4.305 0.238

Structure: C#C[C@@H](O)/C=C\C(=O)N(C)C

23
C7H13FO2
O 1.893 0.638 -1.065
H 0.608 1.683 -2.544
H -3.148 0.526 2.039
C -0.469 -0.069 0.582
C -2.073 0.531 1.878
H -1.206 2.070 0.443
O 0.006 1.047 -2.144
H 2.465 -0.771 0.355
H -0.937 -1.121 -1.236
H 3.702 0.354 -0.233
H 0.412 0.312 1.103
C -1.543 1.040 0.520
H 3.169 -0.987 -1.269
H 0.514 -1.694 -0.433
F 1.207 -0.779 -2.652
H -2.050 -1.493 1.058
H -2.250 0.838 -0.284
C -1.377 -0.815 1.585
C 0.773 0.049 -1.618
C -0.057 -0.798 -0.678
H -0.905 -1.349 2.408
H -1.591 1.048 2.707
C 2.855 -0.258 -0.525

Structure: CO[C@@](O)(F)CC1CCC1

22
C9H9N3O
N -1.461 2.194 -1.055
H -1.165 1.102 1.576
C -0.418 -3.394 2.094
C -0.875 -0.998 1.864
H 1.526 -2.862 0.352
H -1.689 -1.101 2.567
C -0.032 1.945 -1.510
C 0.940 -1.993 0.612
H -0.184 0.034 -2.134
H 2.046 -0.654 -0.641
N -0.662 -4.426 2.560
O -2.266 1.468 -1.576
H 0.255 2.914 -1.925
C -0.576 0.236 1.305
H 0.555 2.512 0.468
N 0.161 0.921 -2.480
C 1.229 -0.752 0.061
H -0.355 1.124 -3.325
C 0.477 0.375 0.399
C 0.777 1.707 -0.232
C -0.116 -2.116 1.517
H 1.832 1.765 -0.496

Structure: N#Cc1ccc(C[C@@H](N)N=O)cc1